# Computed bond dissociation enthalpies (isolated molecules, 298.15 K, ±0.5 kcal/mol)

## NCCc1cccc(C2CC2)c1

bond  radicals formed                bond dissociation enthalpy (kcal/mol)
C-C   [CH2]N + [CH2]c1cccc(C2CC2)c1  71.2
C-N   [NH2] + [CH2]Cc1cccc(C2CC2)c1  87.0
C-H   NC[CH]c1cccc(C2CC2)c1 + [H]    90.5
C-H   N[CH]Cc1cccc(C2CC2)c1 + [H]    92.1
C-H   NCCc1cccc([C]2CC2)c1 + [H]     97.9
N-H   [NH]CCc1cccc(C2CC2)c1 + [H]    100.6
C-C   [CH2]CN + [c]1cccc(C2CC2)c1    103.8
C-H   NCCc1cccc(C2[CH]C2)c1 + [H]    108.1
C-H   NCCc1[c]c(C2CC2)ccc1 + [H]     112.0
C-H   NCCc1c[c]cc(C2CC2)c1 + [H]     112.3
C-C   NCCc1c[c]ccc1 + [CH]1CC1       112.6
C-H   NCCc1[c]ccc(C2CC2)c1 + [H]     112.8
C-H   NCCc1cc[c]c(C2CC2)c1 + [H]     113.0

## NCCc1cccc(CO)c1

bond  radicals formed             bond dissociation enthalpy (kcal/mol)
C-C   [CH2]N + [CH2]c1cccc(CO)c1  71.1
C-O   [CH2]c1cccc(CCN)c1 + [OH]   81.2
C-H   NCCc1cccc([CH]O)c1 + [H]    83.3
C-N   [NH2] + [CH2]Cc1cccc(CO)c1  86.7
C-H   NC[CH]c1cccc(CO)c1 + [H]    89.3
C-H   N[CH]Cc1cccc(CO)c1 + [H]    92.0
C-C   NCCc1c[c]ccc1 + [CH2]O      98.9
N-H   [NH]CCc1cccc(CO)c1 + [H]    100.6
C-C   [CH2]CN + OCc1c[c]ccc1      103.7
O-H   NCCc1cccc(C[O])c1 + [H]     105.0
C-H   NCCc1c[c]cc(CO)c1 + [H]     112.4
C-H   NCCc1[c]ccc(CO)c1 + [H]     112.7
C-H   NCCc1cc[c]c(CO)c1 + [H]     112.9
C-H   NCCc1[c]c(CO)ccc1 + [H]     112.9

## NCCc1cccc(F)c1

bond  radicals formed            bond dissociation enthalpy (kcal/mol)
C-C   [CH2]N + [CH2]c1cccc(F)c1  71.1
C-N   [NH2] + [CH2]Cc1cccc(F)c1  86.8
C-H   NC[CH]c1cccc(F)c1 + [H]    90.0
C-H   N[CH]Cc1cccc(F)c1 + [H]    91.9
N-H   [NH]CCc1cccc(F)c1 + [H]    100.4
C-C   [CH2]CN + Fc1c[c]ccc1      104.2
C-H   NCCc1c[c]cc(F)c1 + [H]     112.8
C-H   NCCc1[c]ccc(F)c1 + [H]     113.5
C-H   NCCc1[c]c(F)ccc1 + [H]     115.0
C-H   NCCc1cc[c]c(F)c1 + [H]     115.4
C-F   NCCc1c[c]ccc1 + [F]        126.5

## NCCc1cccc(N)c1

bond  radicals formed            bond dissociation enthalpy (kcal/mol)
C-C   [CH2]N + [CH2]c1cccc(N)c1  71.2
C-N   [NH2] + [CH2]Cc1cccc(N)c1  86.9
C-H   NC[CH]c1cccc(N)c1 + [H]    89.5
N-H   [NH]c1cccc(CCN)c1 + [H]    90.8
C-H   N[CH]Cc1cccc(N)c1 + [H]    92.1
N-H   [NH]CCc1cccc(N)c1 + [H]    100.5
C-C   [CH2]CN + Nc1c[c]ccc1      103.8
C-N   NCCc1c[c]ccc1 + [NH2]      104.0
C-H   NCCc1c[c]cc(N)c1 + [H]     112.3
C-H   NCCc1[c]c(N)ccc1 + [H]     113.1
C-H   NCCc1cc[c]c(N)c1 + [H]     113.4
C-H   NCCc1[c]ccc(N)c1 + [H]     113.5